## Calculated enthalpies of homolysis (isolated molecules, 298.15 K, machine-learned potential, ±2 kJ/mol)

### O=[N+]([O-])CS(=O)(=O)NCCc1ccccc1

bond	radicals formed	enthalpy of homolysis (kJ/mol)
C-H	O=[N+]([O-])CS(=O)(=O)NCCc1cc[c]cc1 + hydrogen atom ([H])	474
C-H	O=[N+]([O-])CS(=O)(=O)NCCc1c[c]ccc1 + hydrogen atom ([H])	474
C-H	O=[N+]([O-])CS(=O)(=O)NCCc1[c]cccc1 + hydrogen atom ([H])	474
N-H	O=[N+]([O-])CS(=O)(=O)[N]CCc1ccccc1 + hydrogen atom ([H])	448
C-C	[CH2]CNS(=O)(=O)C[N+](=O)[O-] + phenyl radical ([c]1ccccc1)	444
C-H	O=[N+]([O-])[CH]S(=O)(=O)NCCc1ccccc1 + hydrogen atom ([H])	418
C-N	[NH]S(=O)(=O)C[N+](=O)[O-] + [CH2]Cc1ccccc1	408
C-H	O=[N+]([O-])CS(=O)(=O)N[CH]Cc1ccccc1 + hydrogen atom ([H])	400
C-H	O=[N+]([O-])CS(=O)(=O)NC[CH]c1ccccc1 + hydrogen atom ([H])	383
N-S	O=[N+]([O-])C[S](=O)=O + [NH]CCc1ccccc1	343
C-C	[CH2]NS(=O)(=O)C[N+](=O)[O-] + benzyl radical ([CH2]c1ccccc1)	321
C-S	[CH2][N+](=O)[O-] + O=[S](=O)NCCc1ccccc1	290
C-N	O=[N+][O-] + [CH2]S(=O)(=O)NCCc1ccccc1	244

### CC(=O)OC=CN(C)CC(C)(C)C

bond	radicals formed	enthalpy of homolysis (kJ/mol)
C-H	CC(=O)O[C]=CN(C)CC(C)(C)C + hydrogen atom ([H])	473
C-H	CC(=O)OC=[C]N(C)CC(C)(C)C + hydrogen atom ([H])	436
C-H	[CH2]C(C)(C)CN(C)C=COC(C)=O + hydrogen atom ([H])	427
C-O	CC([O])=O + [CH]=CN(C)CC(C)(C)C	411
C-H	[CH2]C(=O)OC=CN(C)CC(C)(C)C + hydrogen atom ([H])	409
C-C	methyl radical ([CH3]) + CN(C=CO[C]=O)CC(C)(C)C	395
C-H	CC(=O)OC=CN(C)[CH]C(C)(C)C + hydrogen atom ([H])	394
C-N	[CH]=COC(C)=O + C[N]CC(C)(C)C	390
C-H	[CH2]N(C=COC(C)=O)CC(C)(C)C + hydrogen atom ([H])	377
C-C	C[C](C)CN(C)C=COC(C)=O + methyl radical ([CH3])	360
C-C	[CH2]N(C)C=COC(C)=O + tert-butyl radical (C[C](C)C)	322
C-N	C[N]C=COC(C)=O + [CH2]C(C)(C)C	274
C-N	CC(=O)OC=C[N]CC(C)(C)C + methyl radical ([CH3])	264
C-O	acetyl radical (C[C]=O) + CN(C=C[O])CC(C)(C)C	253

### CS(=O)(=O)C1C=CCCC1c1ccc(C#N)cc1

bond	radicals formed	enthalpy of homolysis (kJ/mol)
C-C	CS(=O)(=O)C1C=CCCC1c1cc[c]cc1 + [C]#N	559
C-H	CS(=O)(=O)C1C=CCCC1c1c[c]c(C#N)cc1 + hydrogen atom ([H])	479
C-H	CS(=O)(=O)C1C=CCCC1c1[c]cc(C#N)cc1 + hydrogen atom ([H])	471
C-H	CS(=O)(=O)C1[C]=CCCC1c1ccc(C#N)cc1 + hydrogen atom ([H])	463
C-H	CS(=O)(=O)C1C=[C]CCC1c1ccc(C#N)cc1 + hydrogen atom ([H])	461
C-H	[CH2]S(=O)(=O)C1C=CCCC1c1ccc(C#N)cc1 + hydrogen atom ([H])	436
C-C	CS(=O)(=O)C1[CH]CCC=C1 + N#Cc1cc[c]cc1	420
C-H	CS(=O)(=O)C1C=CC[CH]C1c1ccc(C#N)cc1 + hydrogen atom ([H])	414
C-H	CS(=O)(=O)C1C=CCC[C]1c1ccc(C#N)cc1 + hydrogen atom ([H])	361
C-H	CS(=O)(=O)C1C=C[CH]CC1c1ccc(C#N)cc1 + hydrogen atom ([H])	353
C-H	CS(=O)(=O)[C]1C=CCCC1c1ccc(C#N)cc1 + hydrogen atom ([H])	345
C-S	methyl radical ([CH3]) + N#Cc1ccc(C2CCC=CC2[S](=O)=O)cc1	297
C-S	C[S](=O)=O + N#Cc1ccc(C2[CH]C=CCC2)cc1	234

### N#Cc1cccc(NC(=O)CCN)c1

bond	radicals formed	enthalpy of homolysis (kJ/mol)
C-C	[C]#N + NCCC(=O)Nc1c[c]ccc1	561
C-H	N#Cc1[c]ccc(NC(=O)CCN)c1 + hydrogen atom ([H])	482
C-H	N#Cc1[c]c(NC(=O)CCN)ccc1 + hydrogen atom ([H])	481
C-H	N#Cc1cc[c]c(NC(=O)CCN)c1 + hydrogen atom ([H])	475
C-N	N#Cc1c[c]ccc1 + [NH]C(=O)CCN	474
C-H	N#Cc1c[c]cc(NC(=O)CCN)c1 + hydrogen atom ([H])	473
N-H	N#Cc1cccc([N]C(=O)CCN)c1 + hydrogen atom ([H])	423
N-H	N#Cc1cccc(NC(=O)CC[NH])c1 + hydrogen atom ([H])	423
C-H	N#Cc1cccc(NC(=O)[CH]CN)c1 + hydrogen atom ([H])	401
C-H	N#Cc1cccc(NC(=O)C[CH]N)c1 + hydrogen atom ([H])	389
C-C	N#Cc1cccc(N[C]=O)c1 + [CH2]CN	388
C-N	[CH2]CC(=O)Nc1cccc(C#N)c1 + amino radical ([NH2])	374
C-N	N#Cc1cccc([NH])c1 + NCC[C]=O	368
C-C	[CH2]C(=O)Nc1cccc(C#N)c1 + [CH2]N	346

### COC(=O)C(CCC=O)C[N+](=O)[O-]

bond	radicals formed	enthalpy of homolysis (kJ/mol)
C-O	methoxy radical (C[O]) + O=[C]C(CCC=O)C[N+](=O)[O-]	425
C-H	[CH2]OC(=O)C(CCC=O)C[N+](=O)[O-] + hydrogen atom ([H])	422
C-H	COC(=O)C([CH]CC=O)C[N+](=O)[O-] + hydrogen atom ([H])	417
C-H	COC(=O)C([CH][N+](=O)[O-])CCC=O + hydrogen atom ([H])	407
C-C	CO[C]=O + O=CCC[CH]C[N+](=O)[O-]	385
C-H	COC(=O)C(C[CH]C=O)C[N+](=O)[O-] + hydrogen atom ([H])	382
C-H	COC(=O)[C](CCC=O)C[N+](=O)[O-] + hydrogen atom ([H])	380
C-H	COC(=O)C(CC[C]=O)C[N+](=O)[O-] + hydrogen atom ([H])	377
C-O	methyl radical ([CH3]) + [O]C(=O)C(CCC=O)C[N+](=O)[O-]	375
C-C	COC(=O)[CH]C[N+](=O)[O-] + [CH2]CC=O	360
C-C	[CH2]C(C[N+](=O)[O-])C(=O)OC + [CH2]C=O	354
C-C	[CH2]CC(C[N+](=O)[O-])C(=O)OC + formyl radical ([CH]=O)	354
C-C	COC(=O)[CH]CCC=O + [CH2][N+](=O)[O-]	350
C-N	[CH2]C(CCC=O)C(=O)OC + O=[N+][O-]	259